# Calculated enthalpies of isomers of C9H11NO2 (isolated molecules, 298.15 K, ±0.01 eV)

{"isomer": "CCOc1cccc(/C=N/O)c1", "enthalpy_above_the_lowest_of_these_ev": 0.000}
{"isomer": "CCOc1cccc(/C=N\\O)c1", "enthalpy_above_the_lowest_of_these_ev": 0.100}